# Effects of one substituent, calculated (isolated molecules, 298.15 K, from a machine-learned potential, ±0.6 kcal/mol)

## Bond dissociation enthalpy

{"substituent": "acetyl", "molecule": "CC#CCC(OC(C)=O)C(C)=O", "product": "CC#C[CH]C(OC(C)=O)C(C)=O + [H]", "bond_dissociation_enthalpy_kcal_per_mol": 88.9}
{"substituent": "H", "molecule": "CC#CCCOC(C)=O", "product": "CC#C[CH]COC(C)=O + [H]", "bond_dissociation_enthalpy_kcal_per_mol": 89.4}
{"substituent": "methyl", "molecule": "CC#CCC(C)OC(C)=O", "product": "CC#C[CH]C(C)OC(C)=O + [H]", "bond_dissociation_enthalpy_kcal_per_mol": 89.7}
{"substituent": "chloro", "molecule": "CC#CCC(Cl)OC(C)=O", "product": "CC#C[CH]C(Cl)OC(C)=O + [H]", "bond_dissociation_enthalpy_kcal_per_mol": 89.8}
{"substituent": "hydroxy", "molecule": "CC#CCC(O)OC(C)=O", "product": "CC#C[CH]C(O)OC(C)=O + [H]", "bond_dissociation_enthalpy_kcal_per_mol": 90.9}
{"substituent": "methoxy", "molecule": "CC#CCC(OC)OC(C)=O", "product": "CC#C[CH]C(OC)OC(C)=O + [H]", "bond_dissociation_enthalpy_kcal_per_mol": 90.9}
{"substituent": "trifluoromethoxy", "molecule": "CC#CCC(OC(C)=O)OC(F)(F)F", "product": "CC#C[CH]C(OC(C)=O)OC(F)(F)F + [H]", "bond_dissociation_enthalpy_kcal_per_mol": 91.1}

{"substituent": "H", "molecule": "O=C(CO)Cc1ccc(Cl)cc1", "product": "O=C([CH]c1ccc(Cl)cc1)CO + [H]", "bond_dissociation_enthalpy_kcal_per_mol": 82.4}
{"substituent": "cyanomethyl", "molecule": "N#CCC(O)C(=O)Cc1ccc(Cl)cc1", "product": "N#CCC(O)C(=O)[CH]c1ccc(Cl)cc1 + [H]", "bond_dissociation_enthalpy_kcal_per_mol": 82.5}
{"substituent": "bromo", "molecule": "O=C(Cc1ccc(Cl)cc1)C(O)Br", "product": "O=C([CH]c1ccc(Cl)cc1)C(O)Br + [H]", "bond_dissociation_enthalpy_kcal_per_mol": 82.6}
{"substituent": "silyl", "molecule": "O=C(Cc1ccc(Cl)cc1)C(O)[SiH3]", "product": "O=C([CH]c1ccc(Cl)cc1)C(O)[SiH3] + [H]", "bond_dissociation_enthalpy_kcal_per_mol": 82.9}
{"substituent": "isopropenyl", "molecule": "C=C(C)C(O)C(=O)Cc1ccc(Cl)cc1", "product": "C=C(C)C(O)C(=O)[CH]c1ccc(Cl)cc1 + [H]", "bond_dissociation_enthalpy_kcal_per_mol": 83.3}
{"substituent": "methoxycarbonyl", "molecule": "COC(=O)C(O)C(=O)Cc1ccc(Cl)cc1", "product": "COC(=O)C(O)C(=O)[CH]c1ccc(Cl)cc1 + [H]", "bond_dissociation_enthalpy_kcal_per_mol": 83.8}

## Hydrolysis of the C(=O)-O bond with O

{"substituent": "H", "molecule": "C=CCC(C=C)OC(C)=O", "product": "C=CCC(O)C=C + CC(=O)O", "reaction_enthalpy_kcal_per_mol": 2.6}
{"substituent": "acetyl", "molecule": "C=CCC(C=C)OC(=O)CC(C)=O", "product": "C=CCC(O)C=C + CC(=O)CC(=O)O", "reaction_enthalpy_kcal_per_mol": 2.9}
{"substituent": "methoxy", "molecule": "C=CCC(C=C)OC(=O)COC", "product": "C=CCC(O)C=C + COCC(=O)O", "reaction_enthalpy_kcal_per_mol": 3.0}
{"substituent": "methylthio", "molecule": "C=CCC(C=C)OC(=O)CSC", "product": "C=CCC(O)C=C + CSCC(=O)O", "reaction_enthalpy_kcal_per_mol": 3.4}
{"substituent": "phenyl", "molecule": "C=CCC(C=C)OC(=O)Cc1ccccc1", "product": "C=CCC(O)C=C + O=C(O)Cc1ccccc1", "reaction_enthalpy_kcal_per_mol": 4.4}
{"substituent": "2-thienyl", "molecule": "C=CCC(C=C)OC(=O)Cc1cccs1", "product": "C=CCC(O)C=C + O=C(O)Cc1cccs1", "reaction_enthalpy_kcal_per_mol": 4.6}